**Vibrations, computed (isolated molecules, harmonic)**

**COOCc1ccc(F)cc1, C8H9FO2**

Harmonic vibrations (cm^-1): 34, 53, 101, 126, 204, 229, 314, 361, 421, 422, 427, 458, 500, 592, 645, 723, 777, 812, 831, 849, 869, 957, 978, 999, 1034, 1040, 1064, 1116, 1176, 1184, 1214, 1239, 1266, 1280, 1321, 1343, 1383, 1450, 1455, 1476, 1485, 1519, 1554, 1646, 1660, 3031, 3047, 3106, 3111, 3137, 3183, 3191, 3217, 3219
Zero-point energy: 411.7 kJ/mol
Entropy at 298.15 K (vibrations below 60 cm^-1 counted as 60): 419.7 J/(mol K)
Rotational constants (GHz): 2.283, 0.621, 0.594

**COOCc1ccco1, C6H8O3**

Harmonic vibrations (cm^-1): 48, 67, 112, 163, 221, 287, 361, 451, 498, 612, 643, 752, 764, 813, 832, 883, 900, 938, 988, 1029, 1042, 1063, 1112, 1182, 1184, 1215, 1250, 1254, 1316, 1380, 1428, 1456, 1468, 1477, 1516, 1544, 1644, 3031, 3060, 3113, 3118, 3137, 3260, 3270, 3292
Zero-point energy: 353.9 kJ/mol
Entropy at 298.15 K (vibrations below 60 cm^-1 counted as 60): 387.3 J/(mol K)
Rotational constants (GHz): 3.117, 1.153, 1.065

**COOCc1cccs1, C6H8O2S**

Harmonic vibrations (cm^-1): 41, 65, 110, 156, 217, 263, 336, 439, 458, 513, 572, 651, 698, 716, 764, 808, 850, 874, 918, 986, 1036, 1059, 1068, 1099, 1182, 1189, 1218, 1259, 1311, 1372, 1399, 1455, 1474, 1476, 1479, 1518, 1580, 3032, 3052, 3111, 3114, 3138, 3213, 3227, 3255
Zero-point energy: 345.5 kJ/mol
Entropy at 298.15 K (vibrations below 60 cm^-1 counted as 60): 397.2 J/(mol K)
Rotational constants (GHz): 2.494, 0.973, 0.902

**CC#CCOP(=O)(O)O, C4H7O4P**

Harmonic vibrations (cm^-1): 11, 39, 66, 133, 181, 220, 236, 265, 298, 359, 363, 409, 450, 456, 504, 578, 764, 798, 929, 960, 1029, 1055, 1061, 1062, 1080, 1108, 1167, 1298, 1329, 1406, 1422, 1491, 1492, 1499, 2313, 3054, 3077, 3131, 3133, 3139, 3769, 3864
Zero-point energy: 305.0 kJ/mol
Entropy at 298.15 K (vibrations below 60 cm^-1 counted as 60): 430.9 J/(mol K)
Rotational constants (GHz): 2.824, 0.824, 0.748

**CC(=O)COP(=O)(O)O, C3H7O5P**

Harmonic vibrations (cm^-1): 10, 56, 98, 153, 218, 238, 259, 288, 362, 402, 448, 458, 483, 527, 600, 642, 797, 827, 882, 932, 978, 980, 1067, 1102, 1148, 1163, 1237, 1305, 1324, 1397, 1419, 1463, 1475, 1486, 1779, 3044, 3051, 3108, 3121, 3172, 3658, 3863
Zero-point energy: 305.2 kJ/mol
Entropy at 298.15 K (vibrations below 60 cm^-1 counted as 60): 415.6 J/(mol K)
Rotational constants (GHz): 3.141, 0.916, 0.853

**CC(C)(C)COP(=O)(O)O, C5H13O4P**

Harmonic vibrations (cm^-1): 18, 41, 104, 120, 194, 201, 220, 243, 264, 265, 289, 333, 365, 382, 408, 416, 438, 473, 512, 531, 769, 856, 929, 945, 946, 957, 960, 967, 970, 1049, 1059, 1063, 1086, 1096, 1247, 1261, 1311, 1328, 1338, 1403, 1405, 1413, 1439, 1486, 1493, 1496, 1504, 1514, 1522, 1529, 3026, 3030, 3033, 3038, 3094, 3101, 3105, 3105, 3111, 3122, 3125, 3855, 3859
Zero-point energy: 501.0 kJ/mol
Entropy at 298.15 K (vibrations below 60 cm^-1 counted as 60): 458.8 J/(mol K)
Rotational constants (GHz): 2.250, 0.601, 0.600